Computed molecules in contact (gas phase, best geometry found, against the relaxed molecules far apart, ±0.004 eV):

pair                                          interaction energy (eV)
CO[C@@](C)(O)[SiH3] with acetonitrile (CC#N)  -0.165